Reaction thermochemistry (calculated, isolated molecules, 298.15 K, ±0.5 to 1.2 kcal/mol)

reaction                                                                                                                  type                                             heat of reaction (kcal/mol)
CCC1CC(=O)N(C(=O)O)C1 + chlorine, ClCl → CCC1CN(C(=O)O)C(=O)C1Cl + hydrogen chloride, Cl                                  chlorination of a saturated carbon               -26.0
CCC1CC(=O)N(C(=O)O)C1 + methane, C → ethane, CC + CC1CC(=O)N(C(=O)O)C1                                                    exchange of groups with methane                  2.8
C=CCNC=CC(F)F + chlorine, ClCl → C=CC(Cl)NC=CC(F)F + hydrogen chloride, Cl                                                chlorination of a saturated carbon               -31.0
C=CCNC=CC(F)F + hydrogen bromide, Br → FC(F)C=CNCCCBr                                                                     addition of hydrogen bromide to the C=C bond     -16.0
c1ccc(N2CC2c2ccncc2)cc1 + nitric acid, O[N+](=O)[O-] → O=[N+]([O-])c1cnccc1C1CN1c1ccccc1 + water, O                       nitration of the aromatic ring with nitric acid  -26.5
c1ccc(N2CC2c2ccncc2)cc1 + chlorine, ClCl → Clc1cnccc1C1CN1c1ccccc1 + hydrogen chloride, Cl                                chlorination of the aromatic ring                -28.8
CC(=O)NCS(=O)(=O)NC[N+](=O)[O-] + chlorine, ClCl → CC(=O)NCS(=O)(=O)NC(Cl)[N+](=O)[O-] + hydrogen chloride, Cl            chlorination of a saturated carbon               -22.5
CC(=O)NCS(=O)(=O)NC[N+](=O)[O-] + water, O → acetic acid, CC(=O)O + NCS(=O)(=O)NC[N+](=O)[O-]                             hydrolysis of the C(=O)-N bond                   4.2
CC(C)COCBr + hydrogen chloride, Cl → CC(C)COCCl + hydrogen bromide, Br                                                    exchange of bromine for chlorine                 1.9
CC(C)COCBr + chlorine, ClCl → CC(C)COC(Cl)Br + hydrogen chloride, Cl                                                      chlorination of a saturated carbon               -28.1
C=CC(OC#N)S(C)(=O)=O + methane, C → ethylene, C=C + CC(OC#N)S(C)(=O)=O                                                    exchange of groups with methane                  2.1
C=CC(OC#N)S(C)(=O)=O + hydrogen chloride, Cl → CC(Cl)C(OC#N)S(C)(=O)=O                                                    addition of hydrogen chloride to the C=C bond    -15.6
NNC(Cl)(OC1(CCO)CCCCCSC1)c1nccc(N)n1 + methane, C → CC1(OC(Cl)(NN)c2nccc(N)n2)CCCCCSC1 + ethanol, CCO                     exchange of groups with methane                  8.8
NNC(Cl)(OC1(CCO)CCCCCSC1)c1nccc(N)n1 + chlorine, ClCl → NNC(Cl)(OC1(CCO)CCCCCSC1)c1nc(N)cc(Cl)n1 + hydrogen chloride, Cl  chlorination of the aromatic ring                -22.0
O=C=CC=Cc1ccc([N+](=O)[O-])cc1 + chlorine, ClCl → O=C=CC=Cc1ccc([N+](=O)[O-])cc1Cl + hydrogen chloride, Cl                chlorination of the aromatic ring                -27.7
O=C=CC=Cc1ccc([N+](=O)[O-])cc1 + water, O → O=C=CC(O)Cc1ccc([N+](=O)[O-])cc1                                              addition of water to the C=C bond                -4.7
O=C(CS)NO + water, O → hydroxylamine, NO + O=C(O)CS                                                                       hydrolysis of the C(=O)-N bond                   4.6
O=C(CS)NO + methane, C → CC(=O)NO + methanethiol, CS                                                                      exchange of groups with methane                  2.5
C#CCNC(=O)CC(=O)OC + hydrogen, [H][H] → C=CCNC(=O)CC(=O)OC                                                                hydrogenation of the C#C bond to C=C             -42.3
C#CCNC(=O)CC(=O)OC + chlorine, ClCl → C#CCNC(=O)CC(=O)OCCl + hydrogen chloride, Cl                                        chlorination of a saturated carbon               -27.0
C#CCc1cccc(CCO)c1 + methane, C → C#CCc1cccc(C)c1 + ethanol, CCO                                                           exchange of groups with methane                  4.4
C#CCc1cccc(CCO)c1 → C#CCc1cccc(C=C)c1 + water, O                                                                          loss of water                                    8.2
CCCOC(=O)NCC(=O)OC + water, O → CCCOC(=O)NCC(=O)O + methanol, CO                                                          hydrolysis of the C(=O)-O bond                   5.1
CCCOC(=O)NCC(=O)OC + water, O → CCCOC(=O)O + COC(=O)CN                                                                    hydrolysis of the C(=O)-N bond                   7.4